Reaction enthalpies from bond strengths (computed, gas phase, 298.15 K, bond dissociation enthalpies in kJ/mol, from a machine-learned potential, ±2 kJ/mol):

CC(=O)NCc1ccc(Cl)cc1 + ClCl → CC(=O)NCc1ccc(Cl)c(Cl)c1 + Cl: ΔH -115 kJ/mol
  broken: C-H in CC(=O)NCc1ccc(Cl)cc1 478, Cl-Cl in ClCl 242
  formed: C-Cl in CC(=O)NCc1ccc(Cl)c(Cl)c1 404, H-Cl in Cl 431